Proton affinities, calculated (isolated molecules, 298.15 K, machine-learned potential, ±0.6 kcal/mol):

C#CCNC(=O)C(N)NC(C)=O:

ion formed: atom; proton affinity (kcal/mol)
- C#CCNC(=[OH+])C(N)NC(C)=O: O; 221.3
- C#CCNC(=O)C(N)NC(C)=[OH+]: O; 221.0
- C#CCNC(=O)C([NH3+])NC(C)=O: N; 219.9

C=Cc1cc(OC(C)=O)ccc1C(C)C:

- C=Cc1cc(OC(C)=[OH+])ccc1C(C)C: O; 204.1
- C=Cc1cc([OH+]C(C)=O)ccc1C(C)C: O; 185.2

C=Cc1oc(CN)cc1NC(C)=O:

- C=Cc1oc(C[NH3+])cc1NC(C)=O: N; 220.5
- C=Cc1oc(CN)cc1NC(C)=[OH+]: O; 216.6